# Enthalpies of isomers, computed (isolated molecules, 298.15 K, machine-learned potential, ±1.2 kJ/mol)

## C16H30N2O3S

isomer	relative enthalpy (kJ/mol)
O=S(=O)(COC1CCCCC1)N[C@@H]1CCCC[C@@H]2CCN[C@@H]21	5
O=S(=O)(COC1CCCCC1)N[C@@H]1CCCC[C@H]2CCN[C@@H]21	3
O=S(=O)(COC1CCCCC1)N[C@@H]1CCCC[C@@H]2CCN[C@H]21	2
O=S(=O)(COC1CCCCC1)N[C@@H]1CCCC[C@H]2CCN[C@H]21	0

## C11H15NO

isomer	relative enthalpy (kJ/mol)
CC(=O)N[C@H]1C=C[C@@H](C2CC2)C=C1	0
CC(=O)N[C@H]1C=C[C@H](C2CC2)C=C1	0